Distorted molecules, calculated positions (bohr), displacements from the relaxed shape (bohr), forces (hartree/bohr, ±0.00018) and work on the way back, half of force times distance (hartree). Atoms in the order of the SMILES, hydrogens last

O=C(O)CC(=O)[C@H](O)Cc1ccccc1:

27
positions, displacements, forces, work
O -1.369 -3.219 5.834 -0.111 0.040 0.020 0.0120 -0.0335 -0.0093 0.0014
C -0.868 -1.035 5.558 0.113 -0.037 -0.078 -0.0376 0.0217 0.0434 0.0042
O -0.631 0.495 7.584 -0.120 0.026 -0.056 0.0207 -0.0171 0.0284 0.0023
C -1.056 0.443 3.257 0.036 -0.038 0.042 0.0035 0.0397 -0.0383 0.0015
C -3.067 -0.563 1.454 -0.040 0.076 0.047 -0.0178 -0.0390 -0.0220 0.0016
O -5.232 0.238 1.142 -0.139 -0.064 -0.030 0.0449 -0.0021 0.0132 0.0033
C -2.252 -3.055 -0.109 0.019 -0.125 0.065 0.0116 0.1202 -0.0491 0.0090
O -0.187 -4.255 0.566 -0.081 -0.081 -0.173 0.0467 -0.0423 0.0892 0.0079
C -1.743 -2.102 -2.983 -0.021 -0.058 -0.108 -0.0345 0.0974 0.0691 0.0062
C 0.250 0.149 -3.006 -0.008 0.153 -0.032 -0.0117 -0.1463 0.0045 0.0112
C 2.771 -0.674 -2.803 -0.052 -0.073 0.022 0.0463 0.0530 -0.0139 0.0033
C 4.658 1.281 -2.931 0.020 -0.017 -0.143 -0.1036 -0.0147 0.0099 0.0016
C 3.965 3.809 -2.942 0.052 -0.015 -0.044 0.0170 0.0267 -0.0011 -0.0003
C 1.473 4.438 -3.044 0.110 0.001 0.014 -0.0643 0.0093 -0.0088 0.0036
C -0.534 2.477 -3.110 -0.085 -0.055 -0.012 0.0684 0.1030 0.0000 0.0057
H -0.411 -0.603 9.127 0.027 0.033 0.034 -0.0075 0.0185 -0.0306 0.0003
H -1.617 2.478 3.634 -0.021 0.046 0.028 0.0177 -0.0248 -0.0005 0.0008
H 0.850 0.209 2.318 0.067 -0.195 -0.039 -0.0198 0.0113 0.0031 0.0018
H -3.855 -4.014 -0.200 0.057 0.172 0.009 -0.0725 -0.0545 0.0005 0.0068
H -0.343 -4.652 2.494 0.064 -0.058 0.004 0.0057 0.0078 -0.0533 0.0002
H -1.214 -3.647 -3.918 -0.102 0.053 0.021 0.0243 -0.0591 -0.0434 0.0033
H -3.569 -1.289 -3.675 -0.085 0.073 0.016 0.0139 -0.0126 0.0023 0.0010
H 3.527 -2.600 -2.721 0.140 -0.038 -0.007 -0.0181 0.0065 0.0004 0.0014
H 6.429 0.808 -2.687 -0.189 0.002 -0.010 0.0922 -0.0244 0.0061 0.0088
H 5.381 5.395 -2.861 0.058 0.095 0.011 -0.0137 -0.0233 -0.0027 0.0015
H 0.838 6.474 -3.219 0.053 0.079 -0.060 0.0110 -0.0273 0.0056 0.0010
H -2.394 3.058 -3.258 0.040 0.040 -0.042 -0.0348 0.0061 -0.0024 0.0005

Sum of the work: 0.0898 hartree. Energy above the relaxed shape: 0.0889 hartree

O=C(NCCl)Nc1ccc([N+](=O)[O-])cc1:

23
positions, displacements, forces, work
O 2.108 -2.530 -3.283 -0.022 0.226 -0.222 -0.0685 -0.0285 0.0421 0.0071
C 2.562 -0.353 -2.577 -0.249 0.249 0.139 0.0932 -0.1954 -0.1627 0.0472
N 4.465 0.296 -4.005 -0.368 -0.166 0.007 0.1835 0.1775 -0.0147 0.0485
C 6.402 -1.066 -5.219 -0.059 0.118 0.146 0.0204 -0.0060 -0.0674 0.0059
Cl 9.016 -2.876 -3.559 0.199 -0.229 -0.179 -0.0199 0.0195 0.0025 0.0044
N 1.929 1.141 -0.995 0.264 0.055 0.106 -0.1229 0.0678 0.1479 0.0065
C -0.368 0.683 0.242 0.086 0.013 -0.181 -0.0644 -0.0003 0.1093 0.0127
C -1.585 -1.764 0.881 -0.002 -0.067 0.153 0.1148 -0.0067 -0.1178 0.0089
C -3.533 -1.925 2.466 0.132 0.011 0.161 -0.0271 -0.0867 -0.0083 0.0029
C -4.281 0.048 3.676 0.315 -0.117 0.120 -0.0565 0.1122 0.0690 0.0113
N -6.947 -0.080 5.422 -0.158 0.028 0.209 0.1602 0.1308 -0.0652 0.0176
O -7.724 -2.017 5.118 0.019 0.187 -0.277 -0.1116 -0.1476 0.0174 0.0173
O -7.559 1.921 6.319 -0.020 0.141 0.002 -0.0281 -0.0042 0.0219 0.0000
C -3.317 2.572 3.359 0.181 0.043 0.081 -0.0739 -0.0692 0.0535 0.0060
C -1.396 2.874 1.919 0.030 0.107 0.213 0.0746 -0.0804 -0.1035 0.0142
H 5.723 2.082 -3.302 0.050 0.107 -0.081 -0.0567 -0.0529 -0.0191 0.0035
H 5.396 -2.604 -6.102 0.041 0.098 0.072 0.0087 -0.0053 -0.0108 0.0005
H 7.734 0.272 -6.940 0.239 0.420 -0.145 -0.0501 -0.0396 0.0614 0.0188
H 2.240 2.892 -1.328 -0.034 0.007 -0.167 0.0158 0.0495 -0.0039 -0.0002
H -0.917 -3.721 -0.316 -0.075 -0.408 -0.058 -0.0168 0.0657 0.0370 0.0138
H -4.427 -3.819 2.473 0.140 -0.077 -0.099 0.0009 0.0187 0.0124 0.0013
H -4.328 3.989 4.313 -0.061 -0.140 0.035 -0.0047 0.0196 0.0112 0.0010
H -0.774 4.617 1.500 -0.228 0.019 0.030 0.0289 0.0616 -0.0120 0.0029

Sum of the work: 0.2522 hartree. Energy above the relaxed shape: 0.2706 hartree